## Bonds broken and formed, calculated (isolated molecules, 298.15 K, bond dissociation enthalpies in kJ/mol, machine-learned potential, ±1.9 kJ/mol)

CC(CN)CCO + C (methane) -> CCCO (1-propanol) + CCCN
Broken: C-C in CC(CN)CCO 382.1, C-H in C (methane) 438.0
Formed: C-C in CCCO (1-propanol) 375.3, C-H in CCCN 414.7
ΔH = 820.1 - 790.0 = 30.1 kJ/mol

CS(=O)CCC#N + S (hydrogen sulfide) -> CS(=O)CCS + C#N (hydrogen cyanide)
Broken: C-C in CS(=O)CCC#N 493.6, S-H in S (hydrogen sulfide) 380.5
Formed: C-S in CS(=O)CCS 306.2, C-H in C#N (hydrogen cyanide) 528.3
ΔH = 874.1 - 834.5 = 39.6 kJ/mol